Geometry and vibrations (calculated, isolated molecules, Å, at the energy minimum)

C[Si](C)(C)/C=C\N=[N+]=[N-], C5H11N3Si

Vibrational wavenumbers, cm⁻¹: 36, 79, 86, 151, 161, 163, 170, 171, 194, 209, 223, 247, 413, 541, 544, 627, 651, 679, 702, 705, 711, 723, 779, 786, 867, 867, 879, 964, 999, 1209, 1285, 1287, 1294, 1308, 1392, 1456, 1462, 1462, 1468, 1471, 1480, 1628, 2182, 3027, 3028, 3029, 3109, 3110, 3111, 3112, 3120, 3121, 3134, 3158
Zero-point energy: 98.3 kcal/mol
Entropy at 298.15 K (vibrations below 60 cm^-1 counted as 60): 456.3 J/(mol K)
Rotational constants (GHz): 2.790, 0.669, 0.650

20
C[Si](C)(C)/C=C\N=[N+]=[N-] C5H11N3Si
C -1.554 -0.315 -1.125
C 1.167 1.077 -1.147
H 0.887 1.637 -2.040
H -1.109 -1.259 -1.442
H -2.451 -0.542 -0.547
Si -0.337 0.677 -0.117
C 0.767 -1.492 1.394
H -0.004 0.118 2.389
H -1.448 2.877 -0.352
H 1.669 0.162 -1.463
H -2.024 2.038 1.087
N 2.105 -4.266 0.240
C 0.175 -0.293 1.401
C -1.138 2.252 0.486
N 1.606 -3.249 0.274
H -0.450 2.835 1.099
N 1.062 -2.144 0.170
H 1.882 1.677 -0.583
H -1.858 0.234 -2.017
H 1.052 -2.025 2.295

CC(=O)C/C(=N/O)Oc1ccccc1, C10H11NO3

Vibrational wavenumbers, cm⁻¹: 30, 43, 62, 69, 116, 126, 135, 225, 281, 292, 324, 340, 377, 411, 418, 468, 501, 526, 560, 621, 655, 700, 747, 761, 801, 834, 841, 873, 916, 948, 981, 986, 999, 1004, 1022, 1046, 1061, 1098, 1170, 1187, 1192, 1211, 1243, 1296, 1324, 1354, 1367, 1398, 1416, 1453, 1474, 1486, 1493, 1530, 1643, 1649, 1724, 1783, 3044, 3055, 3109, 3115, 3168, 3184, 3193, 3205, 3213, 3216, 3843
Zero-point energy: 122.9 kcal/mol
Entropy at 298.15 K (vibrations below 60 cm^-1 counted as 60): 487.0 J/(mol K)
Rotational constants (GHz): 1.217, 0.446, 0.393

25
CC(=O)C/C(=N/O)Oc1ccccc1 C10H11NO3
C 0.164 -0.925 0.876
C -1.154 -0.521 1.019
C 1.015 3.510 -1.758
O -0.588 -2.250 -1.369
N -0.297 -1.080 -2.077
C 0.441 -0.283 -1.410
H -2.893 -0.649 2.254
H 1.970 3.523 -1.229
C 0.923 0.965 -2.063
H 2.011 1.020 -1.982
H -1.821 -2.100 3.950
C -1.864 -0.956 2.133
C 0.308 2.217 -1.458
C -1.261 -1.768 3.088
O 0.960 -0.474 -0.171
C 0.787 -1.728 1.817
H -1.143 -2.727 -1.990
H 1.817 -2.017 1.667
H 0.409 4.349 -1.434
C 0.067 -2.149 2.928
H 0.544 -2.778 3.665
H -1.603 0.126 0.280
H 0.672 0.941 -3.123
H 1.234 3.588 -2.823
O -0.699 2.167 -0.790

CC(C)(C)CC(C)(C)Oc1cscc1Br, C12H19BrOS

Vibrational wavenumbers, cm⁻¹: 33, 42, 60, 89, 104, 164, 178, 206, 228, 249, 257, 270, 279, 288, 301, 308, 320, 330, 354, 370, 392, 420, 441, 461, 477, 502, 571, 588, 659, 697, 756, 766, 796, 809, 866, 868, 889, 906, 939, 946, 951, 955, 960, 1003, 1022, 1042, 1054, 1063, 1148, 1176, 1194, 1211, 1241, 1254, 1289, 1294, 1350, 1382, 1386, 1400, 1405, 1408, 1423, 1434, 1467, 1472, 1483, 1486, 1487, 1494, 1496, 1502, 1509, 1514, 1523, 1526, 1560, 3014, 3020, 3030, 3034, 3040, 3048, 3056, 3094, 3096, 3100, 3105, 3120, 3124, 3130, 3131, 3137, 3149, 3261, 3263
Zero-point energy: 179.7 kcal/mol
Entropy at 298.15 K (vibrations below 60 cm^-1 counted as 60): 547.6 J/(mol K)
Rotational constants (GHz): 0.630, 0.260, 0.205

34
CC(C)(C)CC(C)(C)Oc1cscc1Br C12H19BrOS
C 1.103 0.511 -1.878
C 0.011 0.128 1.056
H -1.427 2.410 1.384
H -1.661 -1.000 2.931
Br 2.564 -1.484 -3.402
C -2.213 0.346 -0.205
C 0.226 -2.281 0.185
C 2.201 -0.780 0.333
H 0.388 -0.108 2.056
H -2.094 -0.563 -0.790
H 0.415 1.119 0.824
H 0.271 -2.630 1.216
H 2.423 -1.187 1.319
C 2.100 0.251 -2.872
O 0.400 -0.488 -1.296
S 1.972 2.777 -2.691
H 2.731 -1.371 -0.413
H -1.314 1.524 2.908
H 0.868 -2.910 -0.431
C 0.698 -0.843 0.089
C -2.138 -0.904 1.954
H -2.053 -1.858 1.440
C -1.523 0.249 1.156
H -3.199 -0.712 2.118
C 2.656 1.377 -3.395
H 3.419 1.449 -4.150
H 2.568 0.245 0.297
H -3.280 0.525 -0.058
H -2.871 1.674 2.085
H -0.793 -2.381 -0.178
H -1.813 1.169 -0.798
H 0.234 2.348 -1.035
C -1.799 1.541 1.930
C 0.930 1.858 -1.692